Computed bond dissociation enthalpies (gas phase, 298.15 K, some bonds left out, machine-learned potential, ±0.5 kcal/mol)

CSc1nc(C(C)=O)co1

bond,radicals formed,bond dissociation enthalpy (kcal/mol)
C-S,[CH3] + CC(=O)c1coc([S])n1,69.3
C-C,CSc1nc([C]=O)co1 + [CH3],87.5
C-S,C[S] + CC(=O)c1co[c]n1,94.4
C-H,[CH2]C(=O)c1coc(SC)n1 + [H],95.8
C-H,[CH2]Sc1nc(C(C)=O)co1 + [H],96.2
C-C,CSc1n[c]co1 + C[C]=O,105.1
C-H,CSc1nc(C(C)=O)[c]o1 + [H],122.6

Nc1ncccc1C=O

bond,radicals formed,bond dissociation enthalpy (kcal/mol)
C-H,Nc1ncccc1[C]=O + [H],91.8
N-H,[NH]c1ncccc1C=O + [H],100.8
C-C,Nc1[c]cccn1 + [CH]=O,103.9
C-H,Nc1n[c]ccc1C=O + [H],106.9
C-N,[NH2] + O=Cc1[c]nccc1,110.6
C-H,Nc1ncc[c]c1C=O + [H],112.7
C-H,Nc1nc[c]cc1C=O + [H],115.1

O=C(O)c1ncncn1

bond,radicals formed,bond dissociation enthalpy (kcal/mol)
C-C,O=[C]O + [c]1ncncn1,96.1
C-O,O=[C]c1ncncn1 + [OH],108.5
C-H,O=C(O)c1n[c]ncn1 + [H],109.2
O-H,[O]C(=O)c1ncncn1 + [H],110.8

CC(C)c1c[nH]nn1

bond,radicals formed,bond dissociation enthalpy (kcal/mol)
C-C,[CH3] + C[CH]c1c[nH]nn1,79.3
C-H,C[C](C)c1c[nH]nn1 + [H],87.7
C-H,[CH2]C(C)c1c[nH]nn1 + [H],101.8
N-H,CC(C)C1=C[N]N=N1 + [H],104.9
C-C,C[CH]C + [c]1c[nH]nn1,109.6
C-H,CC(C)c1[c][nH]nn1 + [H],121.2

CSCC=CC(=O)CC(C)C

bond,radicals formed,bond dissociation enthalpy (kcal/mol)
C-S,C[S] + [CH2]C=CC(=O)CC(C)C,56.6
C-S,[CH3] + CC(C)CC(=O)C=CC[S],75.2
C-H,CS[CH]C=CC(=O)CC(C)C + [H],78.8
C-C,[CH2]C(=O)C=CCSC + C[CH]C,82.9
C-C,CSCC=C[C]=O + [CH2]C(C)C,83.9
C-C,C[CH]CC(=O)C=CCSC + [CH3],88.7
C-H,CSCC=CC(=O)[CH]C(C)C + [H],92.4
C-H,[CH2]SCC=CC(=O)CC(C)C + [H],94.4
C-C,[CH2]SC + [CH]=CC(=O)CC(C)C,94.4
C-C,[CH]=CCSC + CC(C)C[C]=O,96.6
C-H,CSCC=CC(=O)C[C](C)C + [H],96.8
C-H,[CH2]C(C)CC(=O)C=CCSC + [H],102.0
C-H,CSC[C]=CC(=O)CC(C)C + [H],108.4
C-H,CSCC=[C]C(=O)CC(C)C + [H],108.9

CS(=O)(=O)COC(=O)C(O)c1ccccc1

bond,radicals formed,bond dissociation enthalpy (kcal/mol)
C-S,C[S](=O)=O + [CH2]OC(=O)C(O)c1ccccc1,68.8
C-S,[CH3] + O=C(OC[S](=O)=O)C(O)c1ccccc1,74.5
C-H,CS(=O)(=O)COC(=O)[C](O)c1ccccc1 + [H],78.1
C-C,CS(=O)(=O)CO[C]=O + O[CH]c1ccccc1,80.8
C-O,CS(=O)(=O)COC(=O)[CH]c1ccccc1 + [OH],81.5
C-C,CS(=O)(=O)COC(=O)[CH]O + [c]1ccccc1,89.0
C-H,CS(=O)(=O)[CH]OC(=O)C(O)c1ccccc1 + [H],100.8
C-O,CS(=O)(=O)C[O] + O=[C]C(O)c1ccccc1,102.8
C-H,[CH2]S(=O)(=O)COC(=O)C(O)c1ccccc1 + [H],104.7
O-H,CS(=O)(=O)COC(=O)C([O])c1ccccc1 + [H],110.8
C-H,CS(=O)(=O)COC(=O)C(O)c1c[c]ccc1 + [H],112.8
C-H,CS(=O)(=O)COC(=O)C(O)c1cc[c]cc1 + [H],113.1
C-H,CS(=O)(=O)COC(=O)C(O)c1[c]cccc1 + [H],113.5

Oc1cncnn1

bond,radicals formed,bond dissociation enthalpy (kcal/mol)
O-H,[O]c1cncnn1 + [H],100.4
C-H,Oc1[c]ncnn1 + [H],105.8
C-H,Oc1cn[c]nn1 + [H],111.9
C-O,[OH] + [c]1cncnn1,115.1

CC(C[N+](=O)[O-])S(C)(=O)=O

bond,radicals formed,bond dissociation enthalpy (kcal/mol)
C-N,[CH2]C(C)S(C)(=O)=O + O=[N+][O-],58.6
C-S,C[CH]C[N+](=O)[O-] + C[S](=O)=O,68.7
C-S,CC(C[N+](=O)[O-])[S](=O)=O + [CH3],72.2
C-C,C[CH]S(C)(=O)=O + [CH2][N+](=O)[O-],88.5
C-C,[CH3] + CS(=O)(=O)[CH]C[N+](=O)[O-],90.9
C-H,CC([CH][N+](=O)[O-])S(C)(=O)=O + [H],95.7
C-H,C[C](C[N+](=O)[O-])S(C)(=O)=O + [H],96.1
C-H,[CH2]C(C[N+](=O)[O-])S(C)(=O)=O + [H],101.6
C-H,[CH2]S(=O)(=O)C(C)C[N+](=O)[O-] + [H],104.5